**Geometry and vibrations, computed (isolated molecules, Å, at the energy minimum)**

**CO[P@@](C)(=O)OCc1ccc(C)cc1, C10H15O3P**

29
CO[P@@](C)(=O)OCc1ccc(C)cc1 C10H15O3P
H 2.690 -3.818 -0.264
C 2.348 -0.447 -0.141
O -2.002 0.490 1.712
C 3.152 -2.833 -0.247
P -1.832 1.760 0.786
H -4.213 1.813 0.695
C -0.860 -0.316 2.031
C 1.441 0.556 -0.464
O -0.659 2.591 1.067
H 3.964 -2.834 -0.975
C 0.115 -1.042 -1.668
C -0.690 1.333 -1.543
H -1.156 -0.950 2.859
O -1.865 1.214 -0.710
H 3.591 -2.676 0.737
H -0.762 -1.279 -2.257
H 3.216 -0.210 0.461
H 1.582 1.563 -0.093
C 2.152 -1.759 -0.572
C -3.431 2.516 0.971
H -0.580 -0.927 1.174
H 0.848 -3.056 -1.678
C 1.020 -2.042 -1.337
H -0.024 0.316 2.320
H -3.479 3.390 0.326
H -1.064 1.235 -2.559
H -0.257 2.321 -1.404
C 0.317 0.267 -1.234
H -3.561 2.822 2.006

Vibrational wavenumbers, cm⁻¹: 19, 34, 44, 61, 88, 105, 158, 168, 184, 197, 205, 270, 290, 301, 367, 381, 408, 413, 468, 478, 508, 583, 650, 713, 733, 765, 803, 826, 840, 857, 862, 913, 938, 969, 985, 990, 1022, 1040, 1051, 1065, 1104, 1133, 1188, 1203, 1217, 1238, 1253, 1279, 1284, 1331, 1347, 1354, 1409, 1418, 1447, 1465, 1467, 1482, 1497, 1502, 1504, 1509, 1514, 1557, 1625, 1665, 3040, 3052, 3063, 3078, 3106, 3128, 3137, 3137, 3161, 3162, 3163, 3168, 3172, 3184, 3195
Zero-point energy: 626 kJ/mol
Entropy at 298.15 K (vibrations below 60 cm^-1 counted as 60): 522.7 J/(mol K)
Rotational constants (GHz): 1.348, 0.363, 0.341

**O=C(/C=C/CO)OCC(F)F, C6H8F2O3**

19
O=C(/C=C/CO)OCC(F)F C6H8F2O3
C -0.218 0.551 0.029
O 0.292 1.583 0.393
C -0.032 -0.777 0.639
H 1.275 -0.031 2.082
F -0.065 1.211 -3.574
H 0.474 -4.047 2.252
H 2.108 -2.401 2.353
H -2.231 1.561 -2.260
C -0.210 2.126 -2.585
O -1.058 0.477 -1.028
C 0.771 -0.908 1.695
O 0.288 -3.230 1.789
H -0.557 -1.616 0.211
H -1.492 2.503 -0.930
C -1.336 1.719 -1.666
F -0.555 3.304 -3.165
H 0.766 -2.078 3.451
H 0.746 2.247 -2.083
C 1.033 -2.193 2.395

Vibrational wavenumbers, cm⁻¹: 41, 46, 59, 89, 130, 158, 199, 244, 269, 275, 339, 345, 478, 518, 586, 596, 695, 755, 854, 912, 940, 960, 998, 1051, 1080, 1122, 1142, 1150, 1163, 1192, 1234, 1270, 1310, 1317, 1345, 1372, 1411, 1458, 1461, 1481, 1505, 1719, 1779, 2997, 3026, 3097, 3135, 3168, 3175, 3234, 3868
Zero-point energy: 375 kJ/mol
Entropy at 298.15 K (vibrations below 60 cm^-1 counted as 60): 453.4 J/(mol K)
Rotational constants (GHz): 3.092, 0.389, 0.370

**O=C(/C=C\CO)OCC(F)F, C6H8F2O3**

19
O=C(/C=C\CO)OCC(F)F C6H8F2O3
H -0.433 2.890 1.972
O -0.426 0.005 -0.819
H 0.263 -3.279 0.629
F 1.335 -3.547 -1.706
H -0.649 -2.366 -0.610
H -0.340 1.890 -1.472
O -0.566 2.783 -1.190
H 0.560 0.739 2.233
H 1.569 -1.572 -1.553
C -0.067 -0.102 0.334
C 0.255 -2.400 -0.008
C -0.558 2.175 1.168
H -2.169 1.911 -0.210
C 0.015 0.976 1.332
H -1.800 3.593 0.173
C 1.458 -2.448 -0.920
C -1.358 2.622 -0.032
F 2.587 -2.594 -0.185
O 0.323 -1.276 0.866

Vibrational wavenumbers, cm⁻¹: 33, 54, 61, 85, 132, 178, 221, 257, 341, 349, 386, 472, 497, 556, 575, 616, 713, 754, 838, 897, 922, 939, 1006, 1050, 1070, 1092, 1127, 1149, 1166, 1214, 1246, 1269, 1315, 1362, 1387, 1409, 1439, 1452, 1460, 1483, 1509, 1687, 1756, 3029, 3101, 3120, 3130, 3170, 3172, 3212, 3775
Zero-point energy: 378 kJ/mol
Entropy at 298.15 K (vibrations below 60 cm^-1 counted as 60): 443.9 J/(mol K)
Rotational constants (GHz): 2.528, 0.480, 0.446